# Tautomeric equilibria (computed, gas phase, 298.15 K, from a machine-learned potential, ±0.02 eV)

tautomer A: tautomer B; ΔH (A to B) (eV); ΔG (A to B) (eV)
N=C(O)c1ccno1: NC(=O)c1ccno1; -0.530; -0.550
N=C(O)c1cc(CN)no1: NCc1cc(C(N)=O)on1; -0.522; -0.544
NCc1cc(C=C(O)O)on1: NCc1cc(CC(=O)O)on1; -0.637; -0.666
NCC1=CC(=CC(=O)O)ON1: NCc1cc(CC(=O)O)on1; -0.810; -0.834
N=c1cc(CN)o[nH]1: NCc1cc(N)no1; -0.823; -0.830
N=C1CC(c2ccc([N+](=O)[O-])cc2)=NO1: Nc1cc(-c2ccc([N+](=O)[O-])cc2)no1; -0.399; -0.400
N=c1cc(-c2ccc([N+](=O)[O-])cc2)[nH]o1: Nc1cc(-c2ccc([N+](=O)[O-])cc2)no1; -0.752; -0.762
N=c1cc(Br)o[nH]1: Nc1cc(Br)on1; -0.843; -0.847